Computed heats of reaction (gas phase, 298.15 K, ±0.03 eV)

reaction	type	reaction enthalpy (eV)	Gibbs energy of reaction (eV)
CSc1csc(CO)n1 + ClCl ⇌ CSc1csc(C(O)Cl)n1 + Cl	chlorination of a saturated carbon	-1.373	-1.343
CSc1csc(CO)n1 + OO ⇌ CS(=O)c1csc(CO)n1 + O	oxidation of the sulfur atom with hydrogen peroxide	-2.159	-2.102
CSc1csc(CO)n1 + O[N+](=O)[O-] ⇌ CSc1nc(CO)sc1[N+](=O)[O-] + O	nitration of the aromatic ring with nitric acid	-1.105	-1.035
CSc1csc(CO)n1 + ClCl ⇌ CSc1nc(CO)sc1Cl + Cl	chlorination of the aromatic ring	-1.048	-1.041
O=C(O)c1cccc(C=CCF)c1 + O ⇌ O=C(O)c1cccc(CC(O)CF)c1	addition of water to the C=C bond	-0.430	0.078
O=C(O)c1cccc(C=CCF)c1 + [H][H] ⇌ O=C(O)c1cccc(CCCF)c1	hydrogenation of the C=C bond	-1.229	-0.832
O=C(O)c1cccc(C=CCF)c1 + Br ⇌ O=C(O)c1cccc(C(Br)CCF)c1	addition of hydrogen bromide to the C=C bond	-0.668	-0.180
O=C(O)c1cccc(C=CCF)c1 + BrBr ⇌ O=C(O)c1cccc(C(Br)C(Br)CF)c1	addition of bromine to the C=C bond	-1.073	-0.530
ClCCc1cccc(C2CO2)c1 + O[N+](=O)[O-] ⇌ O=[N+]([O-])c1c(CCCl)cccc1C1CO1 + O	nitration of the aromatic ring with nitric acid	-1.129	-1.034
ClCCc1cccc(C2CO2)c1 + O ⇌ OCC(O)c1cccc(CCCl)c1	opening of the epoxide with water	-0.932	-0.465
ClCCc1cccc(C2CO2)c1 + ClCl ⇌ ClCCc1ccc(Cl)c(C2CO2)c1 + Cl	chlorination of the aromatic ring	-1.257	-1.231
ClCCc1cccc(C2CO2)c1 + ClCl ⇌ ClCCc1cccc(C2CO2)c1Cl + Cl	chlorination of the aromatic ring	-1.268	-1.223
C[Si](C)(CC=O)c1[nH]c(Br)nc1C(=O)NC=O + CN ⇌ CN=CC[Si](C)(C)c1[nH]c(Br)nc1C(=O)NC=O + O	imine formation with methylamine	-0.093	-0.025
C[Si](C)(CC=O)c1[nH]c(Br)nc1C(=O)NC=O + NO ⇌ C[Si](C)(CC=NO)c1[nH]c(Br)nc1C(=O)NC=O + O	oxime formation	-0.372	-0.284
C[Si](C)(CC=O)c1[nH]c(Br)nc1C(=O)NC=O + O ⇌ C[Si](C)(CC=O)c1[nH]c(Br)nc1C(N)=O + O=CO	hydrolysis of the C(=O)-N bond	-0.058	-0.127
C[Si](C)(CC=O)c1[nH]c(Br)nc1C(=O)NC=O + C#N ⇌ C[Si](C)(CC(O)C#N)c1[nH]c(Br)nc1C(=O)NC=O	addition of hydrogen cyanide to the carbonyl group	-0.387	0.132
C#CC(=O)C(=O)C(C)=O + NO ⇌ C#CC(=O)C(=O)C(C)=NO + O	oxime formation	-0.708	-0.633
C#CC(=O)C(=O)C(C)=O + NO ⇌ C#CC(=NO)C(=O)C(C)=O + O	oxime formation	-0.771	-0.689
C#CC(=O)C(=O)C(C)=O + [H][H] ⇌ C#CC(O)C(=O)C(C)=O	hydrogenation of the C=O bond	-1.046	-0.654
C#CC(=O)C(=O)C(C)=O + C#N ⇌ C#CC(=O)C(O)(C#N)C(C)=O	addition of hydrogen cyanide to the carbonyl group	-0.788	-0.271
C#CCOCOC + [H][H] ⇌ C=CCOCOC	hydrogenation of the C#C bond to C=C	-1.825	-1.442
C#CCOCOC + C ⇌ C#CC + COCOC	exchange of groups with methane	0.069	0.028
C#CCOCOC + ClCl ⇌ C#CC(Cl)OCOC + Cl	chlorination of a saturated carbon	-1.265	-1.241
C#CCOCOC + C ⇌ C#C + CCOCOC	exchange of groups with methane	0.156	0.144
CSc1cc(C(N)=O)ccc1C(C)=O + ClCl ⇌ CSc1cc(C(N)=O)ccc1C(=O)CCl + Cl	chlorination of a saturated carbon	-1.075	-1.020
CSc1cc(C(N)=O)ccc1C(C)=O + ClCl ⇌ CSc1c(C(C)=O)ccc(C(N)=O)c1Cl + Cl	chlorination of the aromatic ring	-1.074	-1.042
CSc1cc(C(N)=O)ccc1C(C)=O + O[N+](=O)[O-] ⇌ CSc1cc(C(N)=O)cc([N+](=O)[O-])c1C(C)=O + O	nitration of the aromatic ring with nitric acid	-1.198	-1.108
CSc1cc(C(N)=O)ccc1C(C)=O + [H][H] ⇌ CSc1cc(C(N)=O)ccc1C(C)O	hydrogenation of the C=O bond	-0.723	-0.310
O=C([SiH3])C(=O)S + CN ⇌ CN=C([SiH3])C(=O)S + O	imine formation with methylamine	-0.370	-0.303
O=C([SiH3])C(=O)S + NO ⇌ O=C(S)C([SiH3])=NO + O	oxime formation	-0.776	-0.711
O=C([SiH3])C(=O)S + CO ⇌ COC(O)([SiH3])C(=O)S	addition of methanol to the carbonyl group	-0.506	0.065